Electron affinities of radicals (calculated, isolated molecules, 298.15 K, from a machine-learned potential, ±0.7 kcal/mol)

radical: anion; electron affinity (kcal/mol)
c1cc2c(cc1[N]Cc1nncc3cocc13)CCCCS2: c1cc2c(cc1[N-]Cc1nncc3cocc13)CCCCS2; 52.0